Effects of one substituent, computed (isolated molecules, 298.15 K, ±0.6 kcal/mol)

Bond dissociation enthalpy:

substituent: molecule; product; bond dissociation enthalpy (kcal/mol)
2-thienyl: O=C(COC(F)(F)F)NCc1cccs1; [NH]C(=O)COC(F)(F)F + [CH2]c1cccs1; 84.5
4-methylphenyl: Cc1ccc(CNC(=O)COC(F)(F)F)cc1; [CH2]c1ccc(C)cc1 + [NH]C(=O)COC(F)(F)F; 87.5
acetyl: CC(=O)CNC(=O)COC(F)(F)F; [CH2]C(C)=O + [NH]C(=O)COC(F)(F)F; 95.1
H: CNC(=O)COC(F)(F)F; [CH3] + [NH]C(=O)COC(F)(F)F; 98.8
phenoxy: O=C(COC(F)(F)F)NCOc1ccccc1; [NH]C(=O)COC(F)(F)F + [CH2]Oc1ccccc1; 100.3
aminomethyl: NCCNC(=O)COC(F)(F)F; [CH2]CN + [NH]C(=O)COC(F)(F)F; 102.1

substituent: molecule; product; bond dissociation enthalpy (kcal/mol)
ethyl: C=CCNC(=O)NCCC; [CH2]C=C + CCCNC([NH])=O; 75.4
H: C=CCNC(=O)NC; [CH2]C=C + CNC([NH])=O; 75.4
vinyl: C=CCNC(=O)NCC=C; [CH2]C=C + C=CCNC([NH])=O; 75.7
aminomethyl: C=CCNC(=O)NCCN; [CH2]C=C + [NH]C(=O)NCCN; 75.8
acetyl: C=CCNC(=O)NCC(C)=O; [CH2]C=C + CC(=O)CNC([NH])=O; 76.2
formyl: C=CCNC(=O)NCC=O; [CH2]C=C + [NH]C(=O)NCC=O; 76.7
mercapto: C=CCNC(=O)NCS; [CH2]C=C + [NH]C(=O)NCS; 76.9
methoxy: C=CCNC(=O)NCOC; [CH2]C=C + COCNC([NH])=O; 77.0
acetamido: C=CCNC(=O)NCNC(C)=O; [CH2]C=C + CC(=O)NCNC([NH])=O; 77.2
fluoro: C=CCNC(=O)NCF; [CH2]C=C + [NH]C(=O)NCF; 77.5
bromo: C=CCNC(=O)NCBr; [CH2]C=C + [NH]C(=O)NCBr; 77.6
dimethylamino: C=CCNC(=O)NCN(C)C; [CH2]C=C + CN(C)CNC([NH])=O; 77.6

Imine formation with methylamine with CN:

substituent: molecule; product; reaction enthalpy (kcal/mol)
nitro: COOCC(=O)C[N+](=O)[O-]; CN=C(COOC)C[N+](=O)[O-] + O; -3.1
hydroxy: COOCC(=O)CO; CN=C(CO)COOC + O; -1.0
acetamido: COOCC(=O)CNC(C)=O; CN=C(CNC(C)=O)COOC + O; -1.0
H: COOCC(C)=O; CN=C(C)COOC + O; -0.7
ethyl: CCCC(=O)COOC; CCCC(COOC)=NC + O; 0.0
aminomethyl: COOCC(=O)CCN; CN=C(CCN)COOC + O; 2.5